Computed tautomers (gas phase, 298.15 K, from a machine-learned potential, ±0.5 kcal/mol)

{"tautomer_a": "O=P(O)(O)OCCC=C(O)O", "tautomer_b": "O=C(O)CCCOP(=O)(O)O", "delta_h_a_to_b_kcal_per_mol": -21.4, "delta_g_a_to_b_kcal_per_mol": -22.0, "b_at_equilibrium": ">99"}